Reaction enthalpies from bond strengths, computed (gas phase, 298.15 K, bond dissociation enthalpies in kJ/mol, ±1.9 kJ/mol)

NCc1ccon1 + Br (hydrogen bromide) → Brc1ccon1 + CN (methylamine)
Broken: C-C in NCc1ccon1 425, Br-H in Br (hydrogen bromide) 365
Formed: C-Br in Brc1ccon1 348, C-H in CN (methylamine) 388
ΔH = 790 - 736 = 54 kJ/mol